## Calculated bonds broken and formed (gas phase, 298.15 K, bond dissociation enthalpies in kcal/mol, ±0.5 kcal/mol)

CC=CC(=O)CN + OO (hydrogen peroxide) → NO (hydroxylamine) + CC=CC(=O)CO
Broken: N-C in CC=CC(=O)CN 80.4, O-O in OO (hydrogen peroxide) 50.1
Formed: N-O in NO (hydroxylamine) 63.6, C-O in CC=CC(=O)CO 90.3
ΔH = 130.5 - 153.9 = -23.4 kcal/mol